Computed bond dissociation enthalpy by substituent (gas phase, 298.15 K, ±0.5 kcal/mol)

substituent: molecule | product | bond dissociation enthalpy (kcal/mol)
- H: CC(O)(O)Br | C[C](O)Br + [OH] | 98.2
- propargyl: C#CCCC(O)(O)Br | C#CCC[C](O)Br + [OH] | 98.7
- chloromethyl: OC(O)(Br)CCCl | [OH] + O[C](Br)CCCl | 100.1
- 2-thienyl: OC(O)(Br)Cc1cccs1 | [OH] + O[C](Br)Cc1cccs1 | 100.5
- phenoxy: OC(O)(Br)COc1ccccc1 | [OH] + O[C](Br)COc1ccccc1 | 101.3

- isopropyl: COC(=O)CNCC(C)C | COC(=O)C[N]CC(C)C + [H] | 96.8
- phenyl: COC(=O)CNCc1ccccc1 | COC(=O)C[N]Cc1ccccc1 + [H] | 98.3
- methoxycarbonyl: COC(=O)CNCC(=O)OC | COC(=O)C[N]CC(=O)OC + [H] | 99.2
- acetoxy: COC(=O)CNCOC(C)=O | COC(=O)C[N]COC(C)=O + [H] | 99.5
- nitro: COC(=O)CNC[N+](=O)[O-] | COC(=O)C[N]C[N+](=O)[O-] + [H] | 103.4

- cyclopropyl: C=CCC(=O)N(C)CC1CC1 | [CH2]N(CC1CC1)C(=O)CC=C + [H] | 91.9
- phenyl: C=CCC(=O)N(C)Cc1ccccc1 | [CH2]N(Cc1ccccc1)C(=O)CC=C + [H] | 92.9
- vinyl: C=CCC(=O)N(C)CC=C | [CH2]N(CC=C)C(=O)CC=C + [H] | 93.2
- acetoxy: C=CCC(=O)N(C)COC(C)=O | [CH2]N(COC(C)=O)C(=O)CC=C + [H] | 94.5
- fluoro: C=CCC(=O)N(C)CF | [CH2]N(CF)C(=O)CC=C + [H] | 95.0